Torsional profiles of CS(=O)(=O)CC#CCCl (calculated, gas phase, the rest relaxed at each angle, atoms numbered as in the SMILES, hydrogens last, ±0.4 kJ/mol)

| C1-S2-C5-C6 angle (degrees) | relative energy (kJ/mol) |
| --- | --- |
| 0 | 10.8 |
| 30 | 4.9 |
| 60 | 0.0 |
| 90 | 8.5 |
| 120 | 18.2 |
| 150 | 14.4 |
| 180 | 9.6 |
| 210 | 14.4 |
| 240 | 18.2 |
| 270 | 8.5 |
| 300 | 0.0 |
| 330 | 4.9 |